## Reaction energies (calculated, gas phase, 298.15 K, ±0.7 kcal/mol)

{"reaction": "CC(=O)CC(=O)N(C)CNC(C)=O + chlorine (ClCl) -> CC(=O)NCN(C)C(=O)C(Cl)C(C)=O + hydrogen chloride (Cl)", "heat_of_reaction_kcal_per_mol": -23.9, "gibbs_energy_of_reaction_kcal_per_mol": -23.5, "log10_k": 17.3}
{"reaction": "CC(=O)CC(=O)N(C)CO + water (O) -> CN(CO)C(=O)CC(C)(O)O", "heat_of_reaction_kcal_per_mol": -9.4, "gibbs_energy_of_reaction_kcal_per_mol": 3.2, "log10_k": -2.3}
{"reaction": "CC(=O)CC(=O)N(C)CS + methanol (CO) -> COC(C)(O)CC(=O)N(C)CS", "heat_of_reaction_kcal_per_mol": -11.2, "gibbs_energy_of_reaction_kcal_per_mol": 2.3, "log10_k": -1.7}
{"reaction": "CC(=O)CC(=O)N(C)CS(C)(=O)=O + hydroxylamine (NO) -> CC(CC(=O)N(C)CS(C)(=O)=O)=NO + water (O)", "heat_of_reaction_kcal_per_mol": -10.7, "gibbs_energy_of_reaction_kcal_per_mol": -9.4, "log10_k": 6.9}
{"reaction": "CC(=O)CC(=O)N(C)CS(C)=O + methylamine (CN) -> CN=C(C)CC(=O)N(C)CS(C)=O + water (O)", "heat_of_reaction_kcal_per_mol": -1.3, "gibbs_energy_of_reaction_kcal_per_mol": -0.4, "log10_k": 0.3}
{"reaction": "CC(=O)CC(=O)N(C)C[N+](=O)[O-] + water (O) -> CC(=O)CC(=O)O + CNC[N+](=O)[O-]", "heat_of_reaction_kcal_per_mol": 4.0, "gibbs_energy_of_reaction_kcal_per_mol": 1.9, "log10_k": -1.4}